Calculated acidities (isolated molecules, 298.15 K, machine-learned potential, ±0.02 eV)

NCCC(=O)c1cccc(F)c1:

ion formed	atom	deprotonation enthalpy (eV)
NC[CH-]C(=O)c1cccc(F)c1	C	15.320
[NH-]CCC(=O)c1cccc(F)c1	N	16.602

NCCC(=O)c1cccc(S)c1:

ion formed	atom	deprotonation enthalpy (eV)
NCCC(=O)c1cccc([S-])c1	S	14.505
NC[CH-]C(=O)c1cccc(S)c1	C	15.407
[NH-]CCC(=O)c1cccc(S)c1	N	16.477

NCc1cccc(C(=O)CC(=O)O)c1:

ion formed	atom	deprotonation enthalpy (eV)
NCc1cccc(C(=O)[CH-]C(=O)O)c1	C	14.154
NCc1cccc(C(=O)CC(=O)[O-])c1	O	14.476
[NH-]Cc1cccc(C(=O)CC(=O)O)c1	N	16.286

NCc1cccc(C(=O)CC(F)(F)F)c1:

ion formed	atom	deprotonation enthalpy (eV)
NCc1cccc(C(=O)[CH-]C(F)(F)F)c1	C	14.910
[NH-]Cc1cccc(C(=O)CC(F)(F)F)c1	N	16.462